## Effects of one substituent, computed (isolated molecules, 298.15 K, machine-learned potential, ±0.5 kcal/mol)

### Bond dissociation enthalpy

substituent: molecule; product; bond dissociation enthalpy (kcal/mol)
nitro: CC(=O)c1ccc([N+](=O)[O-])[nH]1; CC(=O)c1c[c]c([N+](=O)[O-])[nH]1 + [H]; 121.6
acetoxy: CC(=O)Oc1ccc(C(C)=O)[nH]1; CC(=O)Oc1[c]cc(C(C)=O)[nH]1 + [H]; 120.8
acetamido: CC(=O)Nc1ccc(C(C)=O)[nH]1; CC(=O)Nc1[c]cc(C(C)=O)[nH]1 + [H]; 119.9
methylthio: CSc1ccc(C(C)=O)[nH]1; CSc1[c]cc(C(C)=O)[nH]1 + [H]; 119.9
amino: CC(=O)c1ccc(N)[nH]1; CC(=O)c1c[c]c(N)[nH]1 + [H]; 119.8
methylsulfonyl: CC(=O)c1ccc(S(C)(=O)=O)[nH]1; CC(=O)c1c[c]c(S(C)(=O)=O)[nH]1 + [H]; 120.7
ethynyl: C#Cc1ccc(C(C)=O)[nH]1; C#Cc1[c]cc(C(C)=O)[nH]1 + [H]; 120.2
methoxy: COc1ccc(C(C)=O)[nH]1; COc1[c]cc(C(C)=O)[nH]1 + [H]; 119.9
acetyl: CC(=O)c1ccc(C(C)=O)[nH]1; CC(=O)c1[c]cc(C(C)=O)[nH]1 + [H]; 119.3
cyclopropyl: CC(=O)c1ccc(C2CC2)[nH]1; CC(=O)c1c[c]c(C2CC2)[nH]1 + [H]; 119.2
vinyl: C=Cc1ccc(C(C)=O)[nH]1; C=Cc1[c]cc(C(C)=O)[nH]1 + [H]; 119.5
formyl: CC(=O)c1ccc(C=O)[nH]1; CC(=O)c1c[c]c(C=O)[nH]1 + [H]; 119.7
carboxy: CC(=O)c1ccc(C(=O)O)[nH]1; CC(=O)c1c[c]c(C(=O)O)[nH]1 + [H]; 120.3
aminomethyl: CC(=O)c1ccc(CN)[nH]1; CC(=O)c1c[c]c(CN)[nH]1 + [H]; 119.3
tert-butyl: CC(=O)c1ccc(C(C)(C)C)[nH]1; CC(=O)c1c[c]c(C(C)(C)C)[nH]1 + [H]; 118.9
isopropyl: CC(=O)c1ccc(C(C)C)[nH]1; CC(=O)c1c[c]c(C(C)C)[nH]1 + [H]; 119.1
bromo: CC(=O)c1ccc(Br)[nH]1; CC(=O)c1c[c]c(Br)[nH]1 + [H]; 120.6
hydroxymethyl: CC(=O)c1ccc(CO)[nH]1; CC(=O)c1c[c]c(CO)[nH]1 + [H]; 119.4
chloro: CC(=O)c1ccc(Cl)[nH]1; CC(=O)c1c[c]c(Cl)[nH]1 + [H]; 120.8
phenyl: CC(=O)c1ccc(-c2ccccc2)[nH]1; CC(=O)c1c[c]c(-c2ccccc2)[nH]1 + [H]; 119.1

### Hydrogenation of the C=N bond with [H][H]

substituent: molecule; product; reaction enthalpy (kcal/mol)
methoxymethyl: COCCC(=N)[SiH3]; COCCC(N)[SiH3]; -20.7
dimethylamino: CN(C)CC(=N)[SiH3]; CN(C)CC(N)[SiH3]; -21.4
acetamido: CC(=O)NCC(=N)[SiH3]; CC(=O)NCC(N)[SiH3]; -21.4
dimethylphosphino: CP(C)CC(=N)[SiH3]; CP(C)CC(N)[SiH3]; -21.4
H: CC(=N)[SiH3]; CC(N)[SiH3]; -21.6
methoxy: COCC(=N)[SiH3]; COCC(N)[SiH3]; -23.5
4-nitrophenyl: N=C([SiH3])Cc1ccc([N+](=O)[O-])cc1; NC([SiH3])Cc1ccc([N+](=O)[O-])cc1; -22.9